## Reaction enthalpies from bond strengths (calculated, gas phase, 298.15 K, bond dissociation enthalpies in kJ/mol, ±2 kJ/mol)

C=CCNC(C)=O + BrBr → C=CCNBr + CC(=O)Br; broken N-C in C=CCNC(C)=O 403.3, Br-Br in BrBr 192.5; formed N-Br in C=CCNBr 210.1, C-Br in CC(=O)Br 290.0; ΔH 595.8 - 500.1 = 95.7 kJ/mol

O=C(O)CCP(=O)(O)O + CCl → CCP(=O)(O)O + O=C(O)CCl; broken C-C in O=C(O)CCP(=O)(O)O 368.7, C-Cl in CCl 349.7; formed C-C in CCP(=O)(O)O 378.9, C-Cl in O=C(O)CCl 317.5; ΔH 718.4 - 696.4 = 22.0 kJ/mol

OCC(Br)C1CO1 + ClCl → ClC(Br)C1CO1 + OCCl; broken C-C in OCC(Br)C1CO1 360.2, Cl-Cl in ClCl 242.0; formed C-Cl in ClC(Br)C1CO1 325.2, C-Cl in OCCl 348.1; ΔH 602.2 - 673.3 = -71.1 kJ/mol

O=[N+]([O-])CCCl + [H][H] → Cl + CC[N+](=O)[O-]; broken Cl-C in O=[N+]([O-])CCCl 349.4, H-H in [H][H] 435.4; formed Cl-H in Cl 431.1, C-H in CC[N+](=O)[O-] 430.7; ΔH 784.8 - 861.8 = -77.0 kJ/mol

CCc1cc(CO)on1 + O → CCO + OCc1ccno1; broken C-C in CCc1cc(CO)on1 454.0, O-H in O 496.4; formed C-O in CCO 392.7, C-H in OCc1ccno1 489.4; ΔH 950.4 - 882.1 = 68.3 kJ/mol

OCCCCCCBr + N → NCCCCCO + CBr; broken C-C in OCCCCCCBr 377.4, N-H in N 448.6; formed C-N in NCCCCCO 363.7, C-H in CBr 420.9; ΔH 826.0 - 784.6 = 41.4 kJ/mol